Isomers, computed (gas phase, 298.15 K):

C8H11F3O (±0.9 kJ/mol):

isomer,relative enthalpy (kJ/mol)
CC(=O)[C@@H]1CC[C@@H](C(F)(F)F)C1,0.0
CC(=O)[C@@H]1CC[C@H](C(F)(F)F)C1,1.3

C17H27N3OS (±4 kJ/mol):

isomer,relative enthalpy (kJ/mol)
N#CC(=O)[C@@H]1CC[C@@H]2[C@H](CCC[C@@H]2NC[C@@H]2CCCN2)[C@@H]1S,47.5
CN[C@@H]1SC[C@@H]2C[C@H]([C@@H](C)[C@]34CCCO[C@@H]3NC4)C[C@@]21C#N,202.1
c1sc(CCN2CC[C@@H]3CCOCC[C@@H]32)nc1CNC1CC1,171.2
N#CN(C(=O)[C@@H]1CCCNC1)[C@H]1CCS[C@@H]2CCCCC[C@H]21,0.0

C8H12O4 (±2 kJ/mol):

isomer,relative enthalpy (kJ/mol)
C=C(C)[C@@H](CC(=O)O)OC(C)=O,0.0
CC(=O)O[C@@H](C[C@H]1CO1)C(C)=O,135.7

C16H28N2O2S2 (±4 kJ/mol):

isomer,relative enthalpy (kJ/mol)
O=S(=O)(N[C@@H]1C[C@@H]2C[C@H]3CN[C@H]3[C@@H]2C1)[C@H]1CCCCCCS1,6.6
C1CC[C@@H]2CC[C@@H]3SCO[C@@H]3CN[C@]2(O[C@H]2CNCS2)CC1,0.0

C13H20NOP (±3 kJ/mol):

isomer,relative enthalpy (kJ/mol)
Cc1ccc(CC(=O)N(C)CP(C)C)cc1,0.0
CO/C(CP(C)C)=N/Cc1ccc(C)cc1,66.9
CN(CP(C)C)C(=O)CCc1ccccc1,6.5
Cc1nccc(P(C)C)c1[C@@H](O)C1CCC1,116.8

C10H14NOP (±1 kJ/mol):

isomer,relative enthalpy (kJ/mol)
CP(C)C/C(O)=C\c1ccncc1,8.5
CP(C)C/C(O)=C/c1ccncc1,0.0